# Effects of one substituent (calculated, gas phase, 298.15 K, ±0.5 kcal/mol)

## Bond dissociation enthalpy

substituent: molecule, product, bond dissociation enthalpy (kcal/mol)
phenyl: NCCCCc1ccccc1, [CH2]CCN + [CH2]c1ccccc1, 77.1
ethynyl: C#CCCCCN, C#C[CH2] + [CH2]CCN, 78.7
dimethylamino: CN(C)CCCCN, [CH2]N(C)C + [CH2]CCN, 80.9
mercapto: NCCCCS, [CH2]CCN + [CH2]S, 83.2
methyl: CCCCCN, [CH2]C + [CH2]CCN, 88.3
chloro: NCCCCCl, [CH2]CCN + [CH2]Cl, 88.8
benzyl: NCCCCCc1ccccc1, [CH2]CCN + [CH2]Cc1ccccc1, 89.4
acetoxy: CC(=O)OCCCCN, [CH2]OC(C)=O + [CH2]CCN, 89.6
bromo: NCCCCBr, [CH2]CCN + [CH2]Br, 90.3
hydroxymethyl: NCCCCCO, [CH2]CCN + [CH2]CO, 90.5
nitro: NCCCC[N+](=O)[O-], [CH2]CCN + [CH2][N+](=O)[O-], 91.7
phosphonooxy: NCCCCOP(=O)(O)O, [CH2]CCN + [CH2]OP(=O)(O)O, 97.5

## Deprotonation enthalpy

substituent: molecule, product, deprotonation enthalpy (kcal/mol)
nitro: CC(=O)COC(=O)NC[N+](=O)[O-], CC(=O)COC(=O)N[CH-][N+](=O)[O-], 342.7
formyl: CC(=O)COC(=O)NCC=O, CC(=O)COC(=O)N[CH-]C=O, 346.0
acetyl: CC(=O)CNC(=O)OCC(C)=O, CC(=O)[CH-]NC(=O)OCC(C)=O, 348.8
carboxy: CC(=O)COC(=O)NCC(=O)O, CC(=O)COC(=O)N[CH-]C(=O)O, 352.8
methoxycarbonyl: COC(=O)CNC(=O)OCC(C)=O, COC(=O)[CH-]NC(=O)OCC(C)=O, 356.3
methylsulfonyl: CC(=O)COC(=O)NCS(C)(=O)=O, CC(=O)COC(=O)N[CH-]S(C)(=O)=O, 358.2
cyano: CC(=O)COC(=O)NCC#N, CC(=O)COC(=O)N[CH-]C#N, 358.3
carbamoyl: CC(=O)COC(=O)NCC(N)=O, CC(=O)COC(=O)N[CH-]C(N)=O, 360.5

## Diels-Alder reaction with 1,3-butadiene with C=CC=C

substituent: molecule, product, reaction enthalpy (kcal/mol)
H: C=CCOC(=O)CCC, CCCC(=O)OCC1CC=CCC1, -41.2
methoxymethyl: C=CC(COC)OC(=O)CCC, CCCC(=O)OC(COC)C1CC=CCC1, -40.9
trifluoromethyl: C=CC(OC(=O)CCC)C(F)(F)F, CCCC(=O)OC(C1CC=CCC1)C(F)(F)F, -40.8
acetyl: C=CC(OC(=O)CCC)C(C)=O, CCCC(=O)OC(C(C)=O)C1CC=CCC1, -40.6
ethyl: C=CC(CC)OC(=O)CCC, CCCC(=O)OC(CC)C1CC=CCC1, -40.5
hydroxymethyl: C=CC(CO)OC(=O)CCC, CCCC(=O)OC(CO)C1CC=CCC1, -40.3
cyclobutyl: C=CC(OC(=O)CCC)C1CCC1, CCCC(=O)OC(C1CC=CCC1)C1CCC1, -40.2